Calculated positions (Å), relaxed molecules. Atoms in the order of the SMILES, hydrogens last

## C=C(C)/C=C\C(=C)SC

Bonds of each atom but hydrogen, with their lengths:
C1: C2 1.343, H10 1.081, H11 1.081
C2: C1 1.343, C3 1.501, C4 1.466
C3: C2 1.501, H12 1.089, H13 1.088, H14 1.088
C4: C2 1.466, C5 1.343, H15 1.084
C5: C4 1.343, C6 1.480, H16 1.085
C6: C5 1.480, C7 1.339, S8 1.754
C7: C6 1.339, H17 1.080, H18 1.080
S8: C6 1.754, C9 1.795
C9: S8 1.795, H19 1.088, H20 1.087, H21 1.088

Double bonds: C1=C2, C4=C5, C6=C7

Angles: C1–C2–C3 121°, C1–C2–C4 118°, C3–C2–C4 122°, C2–C4–C5 130°, C4–C5–C6 128°, C5–C6–C7 123°, C5–C6–S8 112°, C7–C6–S8 126°, C6–S8–C9 102°

| atom | x (Å) | y (Å) | z (Å) |
| --- | --- | --- | --- |
| C1 | -2.443 | 0.102 | -2.410 |
| C2 | -1.466 | 0.037 | -1.491 |
| C3 | -1.424 | -1.087 | -0.497 |
| C4 | -0.424 | 1.067 | -1.532 |
| C5 | 0.610 | 1.290 | -0.705 |
| C6 | 0.937 | 0.600 | 0.563 |
| C7 | 0.251 | 0.805 | 1.694 |
| S8 | 2.359 | -0.414 | 0.399 |
| C9 | 2.644 | -0.945 | 2.090 |
| H10 | -3.228 | -0.641 | -2.446 |
| H11 | -2.474 | 0.899 | -3.140 |
| H12 | -0.439 | -1.551 | -0.476 |
| H13 | -1.631 | -0.734 | 0.511 |
| H14 | -2.162 | -1.841 | -0.762 |
| H15 | -0.495 | 1.727 | -2.389 |
| H16 | 1.311 | 2.068 | -0.987 |
| H17 | -0.596 | 1.475 | 1.682 |
| H18 | 0.510 | 0.333 | 2.630 |
| H19 | 1.814 | -1.545 | 2.456 |
| H20 | 3.543 | -1.556 | 2.069 |
| H21 | 2.803 | -0.088 | 2.741 |

## C=C[C@H](N/C=C/CCO)c1ccncc1

Bonds of each atom but hydrogen, with their lengths:
C1: C2 1.332, H16 1.080, H17 1.079
C2: C1 1.332, C3 1.507, H18 1.083
C3: C2 1.507, N4 1.439, C10 1.523, H19 1.096
N4: C3 1.439, C5 1.389, H20 1.007
C5: N4 1.389, C6 1.340, H21 1.083
C6: C5 1.340, C7 1.498, H22 1.084
C7: C6 1.498, C8 1.526, H23 1.091, H24 1.093
C8: C7 1.526, O9 1.416, H25 1.095, H26 1.089
O9: C8 1.416, H27 0.963
C10: C3 1.523, C11 1.390, C15 1.389
C11: C10 1.390, C12 1.389, H28 1.082
C12: C11 1.389, N13 1.336, H29 1.083
N13: C12 1.336, C14 1.335
C14: N13 1.335, C15 1.390, H30 1.083
C15: C10 1.389, C14 1.390, H31 1.082

Double bonds: C1=C2, C5=C6
Aromatic bonds: C10:C11, C10:C15, C11:C12, C12:N13, N13:C14, C14:C15

Angles: C1–C2–C3 126°, C2–C3–N4 111°, C2–C3–C10 109°, N4–C3–C10 115°, C3–N4–C5 120°, N4–C5–C6 127°, C5–C6–C7 122°, C6–C7–C8 111°, C7–C8–O9 112°, C3–C10–C11 120°, C3–C10–C15 122°, C11–C10–C15 117°, C10–C11–C12 119°, C11–C12–N13 124°, C12–N13–C14 117°, N13–C14–C15 124°, C10–C15–C14 119°

| atom | x (Å) | y (Å) | z (Å) |
| --- | --- | --- | --- |
| C1 | -1.595 | -1.366 | -3.477 |
| C2 | -1.301 | -1.722 | -2.228 |
| C3 | -1.018 | -0.775 | -1.090 |
| N4 | -0.840 | 0.572 | -1.565 |
| C5 | -0.653 | 1.606 | -0.657 |
| C6 | -0.871 | 1.570 | 0.665 |
| C7 | -0.629 | 2.754 | 1.550 |
| C8 | 0.586 | 2.524 | 2.444 |
| O9 | 1.764 | 2.313 | 1.687 |
| C10 | 0.141 | -1.315 | -0.263 |
| C11 | -0.082 | -2.286 | 0.707 |
| C12 | 0.994 | -2.788 | 1.427 |
| N13 | 2.256 | -2.388 | 1.251 |
| C14 | 2.461 | -1.454 | 0.320 |
| C15 | 1.451 | -0.895 | -0.455 |
| H16 | -1.676 | -0.330 | -3.773 |
| H17 | -1.779 | -2.117 | -4.230 |
| H18 | -1.250 | -2.772 | -1.967 |
| H19 | -1.897 | -0.776 | -0.435 |
| H20 | -0.281 | 0.646 | -2.399 |
| H21 | -0.333 | 2.532 | -1.119 |
| H22 | -1.169 | 0.646 | 1.147 |
| H23 | -0.456 | 3.643 | 0.941 |
| H24 | -1.497 | 2.950 | 2.184 |
| H25 | 0.398 | 1.675 | 3.110 |
| H26 | 0.775 | 3.400 | 3.062 |
| H27 | 1.568 | 1.603 | 1.067 |
| H28 | -1.083 | -2.645 | 0.908 |
| H29 | 0.838 | -3.542 | 2.189 |
| H30 | 3.487 | -1.132 | 0.190 |
| H31 | 1.692 | -0.135 | -1.187 |

## N#CCC(=S)CCO

Bonds of each atom but hydrogen, with their lengths:
N1: C2 1.156
C2: N1 1.156, C3 1.462
C3: C2 1.462, C4 1.519, H9 1.087, H10 1.091
C4: C3 1.519, S5 1.620, C6 1.502
S5: C4 1.620
C6: C4 1.502, C7 1.531, H11 1.094, H12 1.088
C7: C6 1.531, O8 1.414, H13 1.092, H14 1.089
O8: C7 1.414, H15 0.960

Double bond: C4=S5
Triple bond: N1#C2

Angles: N1–C2–C3 177°, C2–C3–C4 113°, C3–C4–S5 120°, C3–C4–C6 117°, S5–C4–C6 123°, C4–C6–C7 113°, C6–C7–O8 114°

| atom | x (Å) | y (Å) | z (Å) |
| --- | --- | --- | --- |
| N1 | 1.834 | 1.231 | 1.830 |
| C2 | 0.758 | 1.279 | 1.409 |
| C3 | -0.590 | 1.285 | 0.843 |
| C4 | -1.122 | -0.108 | 0.553 |
| S5 | -2.705 | -0.414 | 0.714 |
| C6 | -0.145 | -1.132 | 0.051 |
| C7 | 0.346 | -0.831 | -1.368 |
| O8 | 1.028 | 0.403 | -1.481 |
| H9 | -1.273 | 1.812 | 1.505 |
| H10 | -0.537 | 1.823 | -0.105 |
| H11 | 0.717 | -1.172 | 0.723 |
| H12 | -0.629 | -2.106 | 0.051 |
| H13 | 0.976 | -1.659 | -1.699 |
| H14 | -0.506 | -0.764 | -2.043 |
| H15 | 1.846 | 0.352 | -0.982 |